**Bond dissociation enthalpy by substituent (computed, gas phase, 298.15 K, machine-learned potential, ±0.02 eV)**

| substituent | molecule | product | bond dissociation enthalpy (eV) |
| --- | --- | --- | --- |
| cyanomethyl | N#CCNC(CN)C(=O)O | N#CCN[CH]CN + O=[C]O | 3.648 |
| methoxymethyl | COCNC(CN)C(=O)O | COCN[CH]CN + O=[C]O | 3.674 |
| tert-butyl | CC(C)(C)NC(CN)C(=O)O | CC(C)(C)N[CH]CN + O=[C]O | 3.716 |
| isopropyl | CC(C)NC(CN)C(=O)O | CC(C)N[CH]CN + O=[C]O | 3.720 |
| H | NCC(N)C(=O)O | N[CH]CN + O=[C]O | 3.759 |
| cyano | N#CNC(CN)C(=O)O | N#CN[CH]CN + O=[C]O | 3.776 |

| substituent | molecule | product | bond dissociation enthalpy (eV) |
| --- | --- | --- | --- |
| amino | Nc1ccc(N)[nH]1 | NC1=CC=C(N)[N]1 + [H] | 2.916 |
| acetamido | CC(=O)Nc1ccc(N)[nH]1 | CC(=O)NC1=CC=C(N)[N]1 + [H] | 3.106 |
| 4-methylphenyl | Cc1ccc(-c2ccc(N)[nH]2)cc1 | Cc1ccc(C2=CC=C(N)[N]2)cc1 + [H] | 3.196 |
| phenyl | Nc1ccc(-c2ccccc2)[nH]1 | NC1=CC=C(c2ccccc2)[N]1 + [H] | 3.217 |
| isopropenyl | C=C(C)c1ccc(N)[nH]1 | C=C(C)C1=CC=C(N)[N]1 + [H] | 3.258 |
| isopropyl | CC(C)c1ccc(N)[nH]1 | CC(C)C1=CC=C(N)[N]1 + [H] | 3.311 |
| benzyl | Nc1ccc(Cc2ccccc2)[nH]1 | NC1=CC=C(Cc2ccccc2)[N]1 + [H] | 3.340 |
| aminomethyl | NCc1ccc(N)[nH]1 | NCC1=CC=C(N)[N]1 + [H] | 3.377 |
| H | Nc1ccc[nH]1 | NC1=CC=C[N]1 + [H] | 3.413 |
| trifluoromethyl | Nc1ccc(C(F)(F)F)[nH]1 | NC1=CC=C(C(F)(F)F)[N]1 + [H] | 3.437 |
| methoxycarbonyl | COC(=O)c1ccc(N)[nH]1 | COC(=O)C1=CC=C(N)[N]1 + [H] | 3.617 |